Geometry and vibrations, calculated (gas phase, Å, at the energy minimum)

CC(=O)c1ccc2c(c1)CC[C@@H](C(=O)Nc1ccccc1C=O)S2, C19H17NO3S

41
C19H17NO3S
C -1.3961 -0.5501 2.0753
C 3.1589 -2.0361 -2.4872
C 3.2717 -3.8126 -0.8994
H 3.3106 -1.6440 -3.4852
O 1.6667 -2.1443 2.5753
C 2.4178 -1.6656 -0.2015
H 1.7422 0.1647 0.4112
C 3.4846 -3.3487 -2.1934
C -4.2396 2.9846 -2.3429
H -3.4071 -0.0194 0.3793
H -0.4104 -1.2448 3.8513
H -2.3924 -0.8309 2.4170
C -0.5504 1.6491 1.0748
C 0.9165 0.0842 2.8343
O 1.8809 1.0744 -1.2385
C 1.5420 -1.0623 2.0304
H 3.8943 -3.9981 -2.9524
H -3.4155 3.0380 -3.0541
H -1.0209 -1.4036 1.5015
H 3.5190 -4.8344 -0.6476
H 1.5498 0.2043 3.7140
H 2.5338 0.3795 -3.0059
H -0.8918 0.4562 3.9201
H -5.1747 2.8469 -2.8756
C 2.3246 0.1842 -1.9408
C 2.7456 -2.9928 0.0916
S 0.9067 1.7139 2.0624
H -1.9350 3.6208 -1.3082
C -1.8335 2.7902 -0.6246
O -4.8762 0.9433 -1.3129
C -2.8144 1.7982 -0.5545
H -4.2634 3.9268 -1.7956
C -4.0467 1.8282 -1.3937
H 0.0592 3.4679 0.1135
C -1.5205 0.6407 1.1577
C 2.6301 -1.1853 -1.5140
C -2.6380 0.7411 0.3341
N 1.8875 -0.7860 0.7419
C -0.4896 -0.3248 3.2744
C -0.7117 2.7122 0.1805
H 2.5856 -3.3657 1.0876

Frequencies (harmonic, cm-1): 15, 19, 37, 50, 64, 72, 111, 115, 136, 158, 172, 186, 202, 222, 255, 273, 288, 304, 320, 333, 356, 367, 406, 438, 440, 452, 471, 501, 504, 522, 542, 557, 593, 623, 636, 648, 669, 712, 725, 743, 761, 774, 778, 812, 828, 834, 859, 885, 900, 913, 937, 954, 959, 972, 973, 989, 1014, 1024, 1046, 1054, 1066, 1078, 1096, 1117, 1140, 1170, 1178, 1184, 1199, 1210, 1224, 1250, 1260, 1264, 1289, 1295, 1314, 1325, 1332, 1347, 1371, 1380, 1393, 1431, 1449, 1478, 1483, 1486, 1488, 1490, 1502, 1517, 1570, 1607, 1631, 1642, 1654, 1726, 1736, 1741, 2954, 3019, 3046, 3058, 3079, 3086, 3116, 3117, 3165, 3174, 3183, 3184, 3192, 3206, 3212, 3261, 3426
Zero-point energy: 201.7 kcal/mol
Entropy at 298.15 K (vibrations below 60 cm^-1 counted as 60): 628.3 J/(mol K)
Rotational constants (GHz): 0.329, 0.149, 0.127

OCc1cccc([C@@H]2CO2)c1, C9H10O2

21
C9H10O2
H 2.1750 1.4588 0.9976
H 0.5707 -2.4109 -2.2631
C 0.2181 0.5429 0.6931
H 1.6185 -0.1141 -0.7974
H 0.5624 0.1057 -3.4924
C 1.3430 0.9780 2.9657
H -2.4500 -1.2410 -1.4611
C -0.3688 -0.7698 -1.2553
H 2.2974 1.0653 3.4689
C -2.0747 -0.0865 0.3121
C 1.2594 1.2025 1.5191
O 0.8188 2.1984 2.4439
H -3.1137 -0.0640 0.6083
H -1.4033 1.0969 1.9794
C 0.0484 -1.4877 -2.5119
C -1.1210 0.5588 1.0854
H 0.6100 0.3277 3.4274
C 0.5845 -0.1142 -0.4758
O 0.9657 -0.7431 -3.2983
C -1.7005 -0.7485 -0.8548
H -0.8397 -1.7554 -3.0907

Frequencies (harmonic, cm-1): 37, 56, 129, 155, 182, 254, 310, 348, 382, 415, 460, 550, 601, 634, 714, 741, 807, 846, 881, 915, 928, 948, 995, 1000, 1015, 1017, 1064, 1101, 1117, 1156, 1174, 1183, 1186, 1209, 1270, 1282, 1319, 1345, 1369, 1411, 1428, 1487, 1514, 1526, 1530, 1641, 1661, 3025, 3090, 3107, 3139, 3173, 3176, 3192, 3206, 3207, 3834
Zero-point energy: 107.8 kcal/mol
Entropy at 298.15 K (vibrations below 60 cm^-1 counted as 60): 413.9 J/(mol K)
Rotational constants (GHz): 2.222, 0.657, 0.536

Cc1nncc2ncc(C(=O)[C@@H](O)C#N)nc12, C10H7N5O2

24
C10H7N5O2
C -2.4314 -1.1215 -1.4397
C 0.8396 0.0187 0.9057
N 2.7934 -0.2980 2.8322
C -0.8010 0.4912 -2.2838
C 0.2610 0.3366 -1.2513
C 0.5293 -0.1880 2.2868
O -3.1214 0.6343 -2.8892
C -0.8914 -0.2504 2.7420
H -2.4564 0.9102 -0.9774
C 3.1329 -0.1226 1.5844
N -0.1433 0.1734 -0.0109
N 1.4709 -0.3365 3.1872
H -0.9122 -0.4329 3.8114
C 1.6305 0.3646 -1.6249
O -0.5552 0.7613 -3.4351
N -2.5424 -2.2276 -1.1229
H -1.4047 0.6842 2.5192
H -1.4238 -1.0441 2.2193
C 2.1872 0.0456 0.5390
C -2.2621 0.2884 -1.8528
N 2.5935 0.2240 -0.7443
H 1.8984 0.5053 -2.6630
H 4.1907 -0.1057 1.3579
H -2.5817 0.6894 -3.6899

Frequencies (harmonic, cm-1): 30, 43, 81, 88, 123, 133, 159, 195, 230, 246, 280, 298, 323, 392, 404, 426, 432, 483, 501, 535, 565, 569, 580, 626, 659, 711, 728, 835, 844, 904, 920, 937, 953, 975, 979, 1010, 1045, 1062, 1114, 1148, 1212, 1245, 1289, 1330, 1338, 1353, 1362, 1411, 1418, 1430, 1460, 1484, 1487, 1489, 1593, 1610, 1624, 1772, 2290, 3053, 3076, 3120, 3168, 3193, 3201, 3722
Zero-point energy: 104.8 kcal/mol
Entropy at 298.15 K (vibrations below 60 cm^-1 counted as 60): 502.7 J/(mol K)
Rotational constants (GHz): 0.924, 0.324, 0.260

C=C(C)/C=N/OC(=O)CF, C6H8FNO2

18
C6H8FNO2
H -0.3324 -2.5579 0.8852
H -1.7242 0.7096 1.1908
H -1.2738 3.7372 -0.5171
N 0.3039 -0.4403 -0.3373
O 1.7869 -3.3897 -1.2194
C 1.2247 -2.5450 -0.5976
C -0.5818 1.7552 -0.2854
H -1.5367 2.4446 1.4957
C -1.0375 1.5526 1.1260
H -0.4262 2.9992 -1.9860
C 0.7458 -2.6929 0.8331
C 0.1035 0.6593 -0.9582
C -0.7710 2.8934 -0.9668
O 0.9793 -1.3392 -1.1947
H -0.1921 1.3252 1.7745
H 1.2209 -1.9487 1.4685
H 0.4388 0.7830 -1.9842
F 1.0719 -3.9457 1.2729

Frequencies (harmonic, cm-1): 38, 81, 86, 142, 174, 200, 221, 263, 300, 310, 447, 477, 518, 542, 618, 673, 725, 852, 889, 937, 983, 992, 1013, 1038, 1054, 1072, 1130, 1206, 1278, 1315, 1390, 1419, 1430, 1453, 1477, 1485, 1501, 1643, 1689, 1865, 3048, 3086, 3115, 3139, 3141, 3143, 3152, 3246
Zero-point energy: 85.8 kcal/mol
Entropy at 298.15 K (vibrations below 60 cm^-1 counted as 60): 426.1 J/(mol K)
Rotational constants (GHz): 3.183, 0.573, 0.488

C=C(C)/C=N\OC(=O)CF, C6H8FNO2

18
C6H8FNO2
H -3.7999 0.7189 -0.6917
C 3.1248 0.0418 0.6738
C -0.5293 1.1146 0.0791
C -2.8500 1.1530 -0.4155
H 3.1752 0.8002 -0.1041
H -1.1092 -1.3582 -1.3756
O 2.4143 -2.1945 0.1467
H -2.8229 2.2175 -0.2286
O 0.8473 -0.6492 0.0841
H -2.7970 -1.3745 -0.8391
H -1.4742 -1.6472 0.3068
H 2.8166 0.5164 1.6024
C -1.7473 0.3948 -0.3077
F 4.3567 -0.5292 0.8376
C 2.1409 -1.0440 0.2857
H -0.6404 2.1819 0.2350
C -1.7846 -1.0828 -0.5692
N 0.6790 0.7406 0.2802

Frequencies (harmonic, cm-1): 34, 41, 110, 134, 154, 213, 257, 304, 319, 342, 440, 524, 542, 579, 592, 734, 770, 815, 889, 935, 950, 976, 1000, 1038, 1060, 1073, 1130, 1216, 1277, 1341, 1354, 1421, 1424, 1455, 1478, 1489, 1502, 1654, 1681, 1862, 3058, 3089, 3137, 3142, 3144, 3151, 3163, 3245
Zero-point energy: 86.1 kcal/mol
Entropy at 298.15 K (vibrations below 60 cm^-1 counted as 60): 422.0 J/(mol K)
Rotational constants (GHz): 3.707, 0.602, 0.521

C=C[C@@H](OC/C=C\C1CC1)c1ccc(Cl)cc1, C15H17ClO

34
C15H17ClO
C -1.9634 -2.9234 2.9748
H -4.3081 -2.7516 0.5315
H -1.7336 2.8200 -0.2142
H 2.9049 3.5481 -2.8419
H 2.8116 -0.1942 -2.3373
C -1.2572 1.8520 -0.2788
H -0.1562 -0.4886 -0.2826
H 2.6494 0.4615 1.7150
H 3.6182 1.9631 -3.3861
C 2.3715 -0.1699 -0.3047
H 1.5620 1.4996 0.7885
C -3.4024 -2.5264 1.0747
C 1.9969 1.7589 -1.8838
O 0.8015 -0.2795 1.5333
C -1.0687 -1.9724 2.4916
C 2.4196 0.3978 -1.5150
H -2.7207 -1.0481 -0.3116
C -1.0221 1.1160 0.8062
H -1.2940 1.4737 1.7932
C 1.4044 1.9666 -3.2589
C 2.7754 2.4833 -2.9558
H -0.1593 -1.7611 3.0329
C 1.8702 0.4658 0.9541
Cl -4.2334 -4.3818 2.8537
C -2.5043 -1.5776 0.6075
H 1.5874 2.3760 -1.0988
H 1.3217 1.0968 -3.8936
C -0.3876 -0.2464 0.7615
H -0.9783 1.4962 -1.2630
C -1.3306 -1.2944 1.3058
H 2.7101 -1.1940 -0.2007
H -1.7643 -3.4534 3.8945
C -3.1207 -3.1925 2.2611
H 0.6000 2.6802 -3.3530

Frequencies (harmonic, cm-1): 12, 20, 36, 59, 75, 95, 105, 111, 183, 209, 237, 267, 279, 299, 330, 364, 386, 398, 414, 442, 492, 533, 541, 607, 640, 670, 713, 746, 764, 780, 828, 832, 845, 858, 879, 919, 942, 950, 956, 967, 986, 988, 1001, 1020, 1032, 1035, 1048, 1060, 1078, 1115, 1119, 1127, 1132, 1159, 1194, 1196, 1205, 1223, 1226, 1280, 1301, 1307, 1313, 1330, 1330, 1347, 1371, 1393, 1431, 1459, 1465, 1474, 1504, 1512, 1530, 1622, 1647, 1685, 1710, 3003, 3050, 3101, 3128, 3136, 3143, 3149, 3159, 3165, 3177, 3196, 3205, 3211, 3224, 3230, 3231, 3245
Zero-point energy: 176.5 kcal/mol
Entropy at 298.15 K (vibrations below 60 cm^-1 counted as 60): 552.7 J/(mol K)
Rotational constants (GHz): 1.115, 0.156, 0.150